Tautomeric equilibria (calculated, gas phase, 298.15 K, machine-learned potential, ±0.7 kcal/mol):

| tautomer A | tautomer B | ΔH (A to B) (kcal/mol) | ΔG (A to B) (kcal/mol) | B at equilibrium (%) |
| --- | --- | --- | --- | --- |
| O=C(Nc1cnccn1)Nc1ccon1 | O=C(N=c1cco[nH]1)Nc1cnccn1 | 13.2 | 13.0 | <1 |
| O=C(Nc1cnccn1)Nc1ccon1 | OC(=Nc1ccon1)N=c1cncc[nH]1 | 17.8 | 18.5 | <1 |
| O=C(Nc1cnccn1)Nc1ccon1 | OC(=Nc1ccon1)Nc1cnccn1 | 9.6 | 9.9 | <1 |
| O=C(Nc1cnccn1)Nc1ccon1 | OC(=Nc1cnccn1)Nc1ccon1 | 8.5 | 8.9 | <1 |
| Cc1ccc(CCN=O)cc1 | Cc1ccc(CC=NO)cc1 | -15.2 | -14.9 | >99 |